Geometry (computed, isolated molecules, Å, at the energy minimum)

38
C13H20N2O2S
H -1.2580 0.6567 1.2509
C -2.6607 -2.5552 -0.8700
C -1.4362 -2.5085 -0.2191
C 1.8655 2.9732 -0.4599
H -0.2408 1.4804 -1.1809
C 2.7221 1.8250 -1.0109
H 0.4001 0.1990 1.4617
H 2.4398 3.8900 -0.6016
H -2.2346 -2.0976 2.8883
S 0.0767 -2.7101 -1.1440
H 1.3553 -1.7579 0.3712
N -1.2730 -2.3495 1.0913
N 1.1067 -1.5958 -0.5953
C -3.6613 -2.2689 1.2828
H 0.9647 3.1028 -1.0605
C -0.2487 0.8762 0.8991
H -0.1584 2.4457 2.3414
C -2.3807 -2.2308 1.8247
C -3.8030 -2.4343 -0.0884
C 1.0850 -0.1928 -1.0451
H 3.7563 2.0111 -0.7127
H -2.6985 -2.6746 -1.9419
H 2.2018 2.2507 1.5586
H -1.0329 -0.0341 -0.9045
C 2.3981 0.4054 -0.5564
C 0.0578 2.3255 1.2772
H 1.5192 3.8492 1.4700
O 0.5917 -3.9841 -0.7685
C -0.1706 0.5603 -0.6010
C 1.4689 2.8569 1.0189
H 2.4225 0.3575 0.5359
H -4.5230 -2.1669 1.9258
H -0.6485 2.9738 0.7488
H 1.0941 -0.2347 -2.1345
H 2.7139 1.8640 -2.1030
H 3.1952 -0.2532 -0.9042
O -0.2234 -2.3888 -2.5030
H -4.7834 -2.4657 -0.5413
SMILES: O=S(=O)(NC1CCCCCCC1)c1ccccn1

25
C7H15N3
C 1.8591 -0.0649 -0.4772
H -1.9961 1.1698 1.8371
N -1.9129 1.7085 -0.1709
C -1.6618 0.7432 0.8925
C 0.5149 0.6408 -0.3400
C -0.1170 -1.2027 1.2638
H 1.3000 -2.6376 1.5143
H 1.1607 -2.0654 -0.8659
H -2.4153 0.5919 -1.8506
C 1.7881 -1.5423 -0.1308
C -1.5681 1.1649 -1.4701
C -0.1864 0.2925 0.9801
H 2.5661 0.4100 0.2052
H 2.7859 -1.9789 -0.1651
H -0.5331 -1.4041 2.2523
H -1.3712 2.5440 0.0016
N -0.4007 0.2599 -1.4098
H -1.3987 2.0113 -2.1433
H 2.2396 0.0713 -1.4931
N 1.2628 -1.6702 1.2240
H 0.3280 0.8190 1.7882
H 0.0771 0.2593 -2.3013
H -0.7421 -1.7187 0.5210
H 0.7142 1.7240 -0.3523
H -2.2931 -0.1255 0.6905
SMILES: C1C[C@H]2NCNC[C@H]2CN1

52
C15H29ClN2O3S2
O -0.7425 -0.8501 -3.2162
C -1.6423 -1.9253 -0.2589
C 1.1711 -1.8159 -0.4972
H 2.2198 -1.7217 -0.7659
H 1.8228 3.2887 4.1463
H 2.2552 -0.4401 2.9609
C 1.0711 2.8908 3.4706
O 1.6717 1.8500 2.7378
H 2.5592 -1.6289 1.6993
H 1.8198 2.4011 -5.0032
H -4.3444 -2.5075 1.8585
C 1.8227 -0.9311 2.0917
H -3.8003 -1.9635 -0.5310
H 3.2320 0.0506 -0.2186
C 0.5491 -0.4623 -0.1045
C 2.7831 0.7134 0.5215
H -2.8832 1.7630 -0.8989
C 1.8052 1.8437 -4.0707
C -2.0996 1.0050 -0.9287
H -4.0086 0.0488 0.5532
H 1.5528 0.9847 -1.3718
H -0.0987 0.8747 2.3914
H 2.6706 1.1885 -4.0438
H -2.6099 -2.6908 2.1721
H 0.2195 2.5251 4.0533
C 1.4592 0.1498 1.0601
H 1.0832 -2.5087 0.3357
H -1.7671 1.0968 1.1701
H 0.7225 3.6898 2.8087
H -1.2283 -2.9009 -0.0152
O 1.7493 -0.9645 -3.1886
H -1.6172 -1.8186 -1.3406
H 1.8518 2.5488 -3.2369
N 0.6015 1.0193 -4.0459
C -3.3835 -2.7419 1.4099
C 0.5750 0.5069 -1.3434
H 0.9560 -1.5014 2.4259
S 0.5332 -0.2365 -3.0106
H -0.7618 -1.0579 1.4705
N -3.1534 -0.4237 0.8086
S -0.5831 1.8953 -1.3197
C -1.9615 0.3269 0.4249
H -0.2638 1.5407 -4.0246
H 0.3852 2.0455 1.1473
C -3.0745 -1.7901 0.2664
H 2.6621 1.7041 0.0805
H -2.3245 0.2961 -1.7249
C -0.8859 -0.7700 0.4239
Cl -3.4679 -4.4354 0.8414
H 0.6588 -2.2615 -1.3437
H 3.4844 0.8266 1.3443
C 0.7541 1.2736 1.8284
SMILES: CNS(=O)(=O)[C@H]1SC[C@H]2N[C@H](CCl)C[C@H]2[C@]1(C)C(C)(C)COC

28
C10H15BO2
H 1.1868 2.8083 1.4785
H -1.3788 -1.9428 -1.2866
H -2.8844 -1.5529 -2.0824
H 4.3445 -0.2600 1.8523
H -0.6932 1.6013 -2.7589
H -4.0596 0.0444 0.0484
H 4.1337 0.2558 3.5399
C 1.1566 -0.3420 -0.7323
H -2.4351 -1.3957 0.9316
C 3.6162 -0.0566 2.6393
B -1.8705 0.2064 -1.4404
O 2.7678 1.0180 2.2852
C 1.9929 -0.2865 0.3814
H -3.3242 -2.6568 0.0828
C -3.0461 -1.6052 0.0475
C -2.2554 -1.2926 -1.2178
H -0.2863 2.6995 -0.5082
C 0.3498 1.8592 -0.2621
H 1.1606 -1.2338 -1.3457
C 1.9979 0.8552 1.1776
H -0.2593 -0.1123 -2.9739
H 2.6262 -1.1297 0.6088
C -0.6136 0.6350 -2.2659
C 0.3358 0.7252 -1.0856
H -2.5041 1.0805 -0.9160
O -4.2700 -0.8900 0.1085
H 3.0422 -0.9619 2.8447
C 1.1699 1.9302 0.8492
SMILES: COc1ccc(CBCCO)cc1